Electron affinities of radicals (calculated, isolated molecules, 298.15 K, ±0.5 kcal/mol):

radical: anion, electron affinity (kcal/mol)
[O]C(=O)C(C(=O)O)c1ccccc1: O=C([O-])C(C(=O)O)c1ccccc1, 106.9
O=C(O)[C](C(=O)O)c1ccccc1: O=C(O)[C-](C(=O)O)c1ccccc1, 74.7
[O]C(=O)C(C(=O)O)c1ccco1: O=C([O-])C(C(=O)O)c1ccco1, 107.3
O=C(O)[C](C(=O)O)c1ccco1: O=C(O)[C-](C(=O)O)c1ccco1, 69.3
[O]C(=O)C(C(=O)O)c1cccs1: O=C([O-])C(C(=O)O)c1cccs1, 107.8
O=C(O)[C](C(=O)O)c1cccs1: O=C(O)[C-](C(=O)O)c1cccs1, 65.6